Calculated enthalpies of homolysis (isolated molecules, 298.15 K, machine-learned potential, ±0.02 eV)

**CC(=O)NCSCc1ccc(F)cc1**

| bond | radicals formed | enthalpy of homolysis (eV) |
| --- | --- | --- |
| C-S | CC(=O)NC[S] + [CH2]c1ccc(F)cc1 | 2.829 |
| C-S | [CH2]NC(C)=O + Fc1ccc(C[S])cc1 | 3.084 |
| C-H | CC(=O)NCS[CH]c1ccc(F)cc1 + hydrogen atom, [H] | 3.702 |
| C-C | methyl radical, [CH3] + O=[C]NCSCc1ccc(F)cc1 | 3.864 |
| C-H | CC(=O)N[CH]SCc1ccc(F)cc1 + hydrogen atom, [H] | 3.937 |
| C-N | CC([NH])=O + [CH2]SCc1ccc(F)cc1 | 3.941 |
| C-N | acetyl radical, C[C]=O + [NH]CSCc1ccc(F)cc1 | 4.201 |
| C-C | [CH2]SCNC(C)=O + Fc1cc[c]cc1 | 4.277 |
| C-H | [CH2]C(=O)NCSCc1ccc(F)cc1 + hydrogen atom, [H] | 4.283 |
| N-H | CC(=O)[N]CSCc1ccc(F)cc1 + hydrogen atom, [H] | 4.656 |
| C-H | CC(=O)NCSCc1[c]cc(F)cc1 + hydrogen atom, [H] | 4.911 |
| C-H | CC(=O)NCSCc1c[c]c(F)cc1 + hydrogen atom, [H] | 4.982 |
| C-F | CC(=O)NCSCc1cc[c]cc1 + fluorine atom, [F] | 5.487 |

**CNC1CCC(CC(=O)c2cccnn2)C1**

| bond | radicals formed | enthalpy of homolysis (eV) |
| --- | --- | --- |
| C-C | CNC1C[CH]CC1 + [CH2]C(=O)c1cccnn1 | 3.483 |
| C-N | C[NH] + O=C(CC1C[CH]CC1)c1cccnn1 | 3.492 |
| C-N | methyl radical, [CH3] + [NH]C1CCC(CC(=O)c2cccnn2)C1 | 3.560 |
| C-C | [CH2]C1CCC(NC)C1 + O=[C]c1cccnn1 | 3.902 |
| C-H | CN[C]1CCC(CC(=O)c2cccnn2)C1 + hydrogen atom, [H] | 3.910 |
| C-H | CNC1CCC([CH]C(=O)c2cccnn2)C1 + hydrogen atom, [H] | 3.920 |
| C-H | [CH2]NC1CCC(CC(=O)c2cccnn2)C1 + hydrogen atom, [H] | 4.019 |
| C-H | CNC1CC[C](CC(=O)c2cccnn2)C1 + hydrogen atom, [H] | 4.030 |
| N-H | C[N]C1CCC(CC(=O)c2cccnn2)C1 + hydrogen atom, [H] | 4.101 |
| C-C | CNC1CCC(C[C]=O)C1 + [c]1cccnn1 | 4.120 |
| C-H | CNC1C[CH]C(CC(=O)c2cccnn2)C1 + hydrogen atom, [H] | 4.212 |
| C-H | CNC1[CH]CC(CC(=O)c2cccnn2)C1 + hydrogen atom, [H] | 4.227 |
| C-H | CNC1[CH]C(CC(=O)c2cccnn2)CC1 + hydrogen atom, [H] | 4.250 |
| C-H | CNC1CCC(CC(=O)c2cc[c]nn2)C1 + hydrogen atom, [H] | 4.732 |
| C-H | CNC1CCC(CC(=O)c2c[c]cnn2)C1 + hydrogen atom, [H] | 4.833 |
| C-H | CNC1CCC(CC(=O)c2[c]ccnn2)C1 + hydrogen atom, [H] | 4.926 |

**CC(C)(CBr)C(N)=O**

| bond | radicals formed | enthalpy of homolysis (eV) |
| --- | --- | --- |
| C-Br | [CH2]C(C)(C)C(N)=O + bromine atom, [Br] | 3.078 |
| C-C | C[C](C)CBr + N[C]=O | 3.431 |
| C-C | methyl radical, [CH3] + C[C](CBr)C(N)=O | 3.479 |
| C-C | C[C](C)C(N)=O + [CH2]Br | 3.521 |
| C-N | CC(C)([C]=O)CBr + amino radical, [NH2] | 4.263 |
| C-H | CC(C)([CH]Br)C(N)=O + hydrogen atom, [H] | 4.320 |
| C-H | [CH2]C(C)(CBr)C(N)=O + hydrogen atom, [H] | 4.426 |
| N-H | CC(C)(CBr)C([NH])=O + hydrogen atom, [H] | 4.829 |

**CC(=O)Oc1nc(Br)cs1**

| bond | radicals formed | enthalpy of homolysis (eV) |
| --- | --- | --- |
| C-O | acetyl radical, C[C]=O + [O]c1nc(Br)cs1 | 2.744 |
| C-Br | CC(=O)Oc1n[c]cs1 + bromine atom, [Br] | 3.552 |
| C-C | methyl radical, [CH3] + O=[C]Oc1nc(Br)cs1 | 4.113 |
| C-O | CC([O])=O + Brc1cs[c]n1 | 4.246 |
| C-H | [CH2]C(=O)Oc1nc(Br)cs1 + hydrogen atom, [H] | 4.283 |
| C-H | CC(=O)Oc1nc(Br)[c]s1 + hydrogen atom, [H] | 5.194 |

**ON=Cc1nccnn1**

| bond | radicals formed | enthalpy of homolysis (eV) |
| --- | --- | --- |
| N-O | hydroxyl radical, [OH] + [N]=Cc1nccnn1 | 2.763 |
| O-H | [O]N=Cc1nccnn1 + hydrogen atom, [H] | 3.571 |
| C-H | ON=Cc1n[c]cnn1 + hydrogen atom, [H] | 4.564 |
| C-H | ON=[C]c1nccnn1 + hydrogen atom, [H] | 4.608 |
| C-C | [CH]=NO + [c]1nccnn1 | 4.699 |
| C-H | ON=Cc1nc[c]nn1 + hydrogen atom, [H] | 4.761 |

**C1CC2CSCNC2O1**

| bond | radicals formed | enthalpy of homolysis (eV) |
| --- | --- | --- |
| C-H | [CH]1NC2OCCC2CS1 + hydrogen atom, [H] | 3.901 |
| C-H | [CH]1SCNC2OCCC12 + hydrogen atom, [H] | 3.945 |
| C-H | C1CC2CSCN[C]2O1 + hydrogen atom, [H] | 4.000 |
| C-H | [CH]1CC2CSCNC2O1 + hydrogen atom, [H] | 4.029 |
| N-H | C1CC2CSC[N]C2O1 + hydrogen atom, [H] | 4.082 |
| C-H | C1C[C]2CSCNC2O1 + hydrogen atom, [H] | 4.173 |
| C-H | [CH]1COC2NCSCC12 + hydrogen atom, [H] | 4.234 |

**C=CC(S)OC(C)=N**

| bond | radicals formed | enthalpy of homolysis (eV) |
| --- | --- | --- |
| C-S | C=C[CH]OC(C)=N + sulfanyl radical, [SH] | 2.587 |
| C-O | C=C[CH]S + CC(=N)[O] | 2.740 |
| C-H | C=C[C](S)OC(C)=N + hydrogen atom, [H] | 3.652 |
| S-H | C=CC([S])OC(C)=N + hydrogen atom, [H] | 3.799 |
| C-O | C=CC([O])S + C[C]=N | 4.149 |
| C-C | C=CC(S)O[C]=N + methyl radical, [CH3] | 4.167 |
| C-H | [CH2]C(=N)OC(S)C=C + hydrogen atom, [H] | 4.179 |
| C-C | vinyl radical, [CH]=C + CC(=N)O[CH]S | 4.246 |
| N-H | C=CC(S)OC(C)=[N] + hydrogen atom, [H] | 4.287 |
| C-H | C=[C]C(S)OC(C)=N + hydrogen atom, [H] | 4.796 |
| C-H | [CH]=CC(S)OC(C)=N + hydrogen atom, [H] | 4.863 |

**O=C(O)c1cccc(OCO)c1**

| bond | radicals formed | enthalpy of homolysis (eV) |
| --- | --- | --- |
| C-O | [O]c1cccc(C(=O)O)c1 + [CH2]O | 3.082 |
| C-H | O=C(O)c1cccc(O[CH]O)c1 + hydrogen atom, [H] | 4.206 |
| C-O | [CH2]Oc1cccc(C(=O)O)c1 + hydroxyl radical, [OH] | 4.256 |
| C-O | O=C(O)c1c[c]ccc1 + [O]CO | 4.343 |
| O-H | [O]COc1cccc(C(=O)O)c1 + hydrogen atom, [H] | 4.587 |
| C-C | O=[C]O + OCOc1c[c]ccc1 | 4.621 |
| O-H | [O]C(=O)c1cccc(OCO)c1 + hydrogen atom, [H] | 4.740 |
| C-O | O=[C]c1cccc(OCO)c1 + hydroxyl radical, [OH] | 4.742 |
| C-H | O=C(O)c1c[c]cc(OCO)c1 + hydrogen atom, [H] | 4.898 |
| C-H | O=C(O)c1cc[c]c(OCO)c1 + hydrogen atom, [H] | 4.922 |
| C-H | O=C(O)c1[c]c(OCO)ccc1 + hydrogen atom, [H] | 4.923 |
| C-H | O=C(O)c1[c]ccc(OCO)c1 + hydrogen atom, [H] | 4.974 |